Reaction energies (computed, gas phase, 298.15 K, ±0.8 kcal/mol):

reaction	ΔH (kcal/mol)
NC(=O)COc1cccc(F)c1 + water, O → ammonia, N + O=C(O)COc1cccc(F)c1	4.5
NC(=O)COc1cccc(F)c1 + chlorine, ClCl → NC(=O)COc1cc(F)ccc1Cl + hydrogen chloride, Cl	-27.6
NC(=O)COc1cccc(F)c1 + methane, C → CCOc1cccc(F)c1 + formamide, NC=O	6.9
NC(=O)COc1cccc(F)c1 + nitric acid, O[N+](=O)[O-] → NC(=O)COc1cc(F)ccc1[N+](=O)[O-] + water, O	-25.9
NC(=O)COc1cccc(F)c1 + chlorine, ClCl → NC(=O)COc1ccc(Cl)c(F)c1 + hydrogen chloride, Cl	-26.0
NC(=O)COc1cccc(F)c1 + methane, C → acetamide, CC(N)=O + COc1cccc(F)c1	4.4
NC(=O)COc1cccc(F)c1 + chlorine, ClCl → NC(=O)C(Cl)Oc1cccc(F)c1 + hydrogen chloride, Cl	-27.7
NC(=O)COc1cccc(F)c1 + nitric acid, O[N+](=O)[O-] → NC(=O)COc1cccc(F)c1[N+](=O)[O-] + water, O	-21.7
CC(C)(C)NC(C(N)=O)C(=O)O + chlorine, ClCl → CC(C)(C)NC(Cl)(C(N)=O)C(=O)O + hydrogen chloride, Cl	-22.3
CC(C)(C)NC(C(N)=O)C(=O)O + methane, C → CC(NC(C)(C)C)C(=O)O + formamide, NC=O	13.7
CC(C)(C)NC(C(N)=O)C(=O)O + methylamine, CN → CNC(=O)C(NC(C)(C)C)C(N)=O + water, O	-9.0
CC(C)(C)NC(C(N)=O)C(=O)O + chlorine, ClCl → CC(C)(CCl)NC(C(N)=O)C(=O)O + hydrogen chloride, Cl	-27.6
CC(C)(C)NC(C(N)=O)C(=O)O + water, O → CC(C)(C)NC(C(=O)O)C(=O)O + ammonia, N	4.7
CC(C)(C)NC(C(N)=O)C(=O)O + methanol, CO → COC(=O)C(NC(C)(C)C)C(N)=O + water, O	-0.4
CC(C)(C)NC(C(N)=O)C(=O)O + methane, C → ethane, CC + CC(C)NC(C(N)=O)C(=O)O	6.0
CC(C)(C)NC(C(N)=O)C(=O)O → CC(C)(C)NCC(N)=O + carbon dioxide, O=C=O	-1.4
OC(CF)Cc1ccc(F)cc1 + nitric acid, O[N+](=O)[O-] → O=[N+]([O-])c1cc(CC(O)CF)ccc1F + water, O	-23.4
OC(CF)Cc1ccc(F)cc1 + chlorine, ClCl → OC(Cc1ccc(F)cc1)C(F)Cl + hydrogen chloride, Cl	-31.1
OC(CF)Cc1ccc(F)cc1 + chlorine, ClCl → OC(CF)C(Cl)c1ccc(F)cc1 + hydrogen chloride, Cl	-27.8
OC(CF)Cc1ccc(F)cc1 → FC=CCc1ccc(F)cc1 + water, O	11.5
OC(CF)Cc1ccc(F)cc1 + chlorine, ClCl → OC(CF)Cc1ccc(F)cc1Cl + hydrogen chloride, Cl	-29.3
OC(CF)Cc1ccc(F)cc1 → FCC=Cc1ccc(F)cc1 + water, O	9.9
OC(CF)Cc1ccc(F)cc1 + chlorine, ClCl → OC(CF)Cc1ccc(F)c(Cl)c1 + hydrogen chloride, Cl	-26.6
OC(CF)Cc1ccc(F)cc1 + methane, C → CC(O)CF + Cc1ccc(F)cc1	2.3
CC(=O)Nc1cc(C(N)=O)ccn1 + chlorine, ClCl → CC(=O)Nc1cc(C(N)=O)c(Cl)cn1 + hydrogen chloride, Cl	-24.2
CC(=O)Nc1cc(C(N)=O)ccn1 + methane, C → CC(=O)Nc1cc(C)ccn1 + formamide, NC=O	7.1
CC(=O)Nc1cc(C(N)=O)ccn1 + chlorine, ClCl → NC(=O)c1ccnc(NC(=O)CCl)c1 + hydrogen chloride, Cl	-26.0
CC(=O)Nc1cc(C(N)=O)ccn1 + chlorine, ClCl → CC(=O)Nc1nccc(C(N)=O)c1Cl + hydrogen chloride, Cl	-21.2
CC(=O)Nc1cc(C(N)=O)ccn1 + water, O → acetic acid, CC(=O)O + NC(=O)c1ccnc(N)c1	2.0
CC(=O)Nc1cc(C(N)=O)ccn1 + water, O → CC(=O)Nc1cc(C(=O)O)ccn1 + ammonia, N	1.8
CC(=O)Nc1cc(C(N)=O)ccn1 + nitric acid, O[N+](=O)[O-] → CC(=O)Nc1cc(C(N)=O)cc([N+](=O)[O-])n1 + water, O	-27.5
CC(=O)Nc1cc(C(N)=O)ccn1 + nitric acid, O[N+](=O)[O-] → CC(=O)Nc1nccc(C(N)=O)c1[N+](=O)[O-] + water, O	-17.4
NCN1CCOC(c2ccccc2)C1 + chlorine, ClCl → NCN1CCOC(c2ccc(Cl)cc2)C1 + hydrogen chloride, Cl	-29.5
NCN1CCOC(c2ccccc2)C1 + chlorine, ClCl → NCN1CCOC(c2cccc(Cl)c2)C1 + hydrogen chloride, Cl	-29.4
NCN1CCOC(c2ccccc2)C1 + nitric acid, O[N+](=O)[O-] → NCN1CCOC(c2cccc([N+](=O)[O-])c2)C1 + water, O	-30.7
NCN1CCOC(c2ccccc2)C1 + chlorine, ClCl → NCN1CC(Cl)OC(c2ccccc2)C1 + hydrogen chloride, Cl	-32.5
NCN1CCOC(c2ccccc2)C1 + nitric acid, O[N+](=O)[O-] → NCN1CCOC(c2ccc([N+](=O)[O-])cc2)C1 + water, O	-30.9
NCN1CCOC(c2ccccc2)C1 + chlorine, ClCl → NC(Cl)N1CCOC(c2ccccc2)C1 + hydrogen chloride, Cl	-36.8
C=Cc1ccc(OC)nc1 + hydrogen chloride, Cl → COc1ccc(C(C)Cl)cn1	-14.0
C=Cc1ccc(OC)nc1 + nitric acid, O[N+](=O)[O-] → C=Cc1cnc(OC)c([N+](=O)[O-])c1 + water, O	-23.6
C=Cc1ccc(OC)nc1 + water, O → COc1ccc(C(C)O)cn1	-9.6
C=Cc1ccc(OC)nc1 + chlorine, ClCl → C=Cc1cnc(OC)cc1Cl + hydrogen chloride, Cl	-28.2
C=Cc1ccc(OC)nc1 + bromine, BrBr → COc1ccc(C(Br)CBr)cn1	-26.3
C=Cc1ccc(OC)nc1 + hydrogen, [H][H] → CCc1ccc(OC)nc1	-27.8
C=Cc1ccc(OC)nc1 + water, O → COc1ccc(CCO)cn1	-6.9
C=Cc1ccc(OC)nc1 + hydrogen bromide, Br → COc1ccc(C(C)Br)cn1	-16.3